Computed conformers (isolated molecules, atoms numbered as in the SMILES, hydrogens last, machine-learned potential, ±0.4 kJ/mol)

C#CCc1ccc(C=C)s1

| conformer | shape | ΔE (kJ/mol) |
| --- | --- | --- |
| 1 | C2-C3-C4-C5 0°; C6-C7-C8-C9 180° | 0.0 |
| 2 | C2-C3-C4-C5 130°; C6-C7-C8-C9 180° | 2.2 |
| 3 | C2-C3-C4-C5 -128°; C6-C7-C8-C9 10° | 7.8 |

C#CCc1ccc(COC)s1

| conformer | shape | ΔE (kJ/mol) |
| --- | --- | --- |
| 1 | C2-C3-C4-C5 128°; C6-C7-C8-O9 -125°; C7-C8-O9-C10 64° | 0.0 |
| 2 | C2-C3-C4-C5 130°; C6-C7-C8-O9 125°; C7-C8-O9-C10 -66° | 0.0 |
| 3 | C2-C3-C4-C5 132°; C6-C7-C8-O9 -63°; C7-C8-O9-C10 -66° | 3.0 |
| 4 | C2-C3-C4-C5 -1°; C6-C7-C8-O9 -12°; C7-C8-O9-C10 177° | 5.4 |
| 5 | C2-C3-C4-C5 127°; C6-C7-C8-O9 1°; C7-C8-O9-C10 180° | 6.9 |

C#CCc1ccc(OC(F)(F)F)s1

| conformer | shape | ΔE (kJ/mol) |
| --- | --- | --- |
| 1 | C2-C3-C4-C5 129°; C6-C7-O8-C9 87°; C7-O8-C9-F10 59° | 0.0 |
| 2 | C2-C3-C4-C5 140°; C6-C7-O8-C9 92°; C7-O8-C9-F10 60° | 0.0 |
| 3 | C2-C3-C4-C5 1°; C6-C7-O8-C9 -7°; C7-O8-C9-F10 62° | 2.9 |
| 4 | C2-C3-C4-C5 134°; C6-C7-O8-C9 -15°; C7-O8-C9-F10 -176° | 4.4 |

C#Cc1ccc(B(O)O)s1

| conformer | shape | ΔE (kJ/mol) |
| --- | --- | --- |
| 1 | C5-C6-B7-O8 -1°; C6-B7-O8-H14 -180°; C6-B7-O9-H15 0° | 0.0 |
| 2 | C5-C6-B7-O8 1°; C6-B7-O8-H14 0°; C6-B7-O9-H15 -180° | 0.1 |
| 3 | C5-C6-B7-O8 0°; C6-B7-O8-H14 -180°; C6-B7-O9-H15 180° | 8.8 |

C#Cc1ccc(C(C)C)s1

| conformer | shape | ΔE (kJ/mol) |
| --- | --- | --- |
| 1 | C5-C6-C7-C8 -118° | 0.0 |
| 2 | C5-C6-C7-C8 -61° | 2.3 |

C#Cc1ccc([C@@H]2CO2)s1

| conformer | shape | ΔE (kJ/mol) |
| --- | --- | --- |
| 1 | C5-C6-C7-C8 58° | 0.0 |
| 2 | C5-C6-C7-C8 -70° | 6.3 |